# Geometry, computed (gas phase, Å, at the energy minimum)

31
C12H16N2O
H -1.643 1.069 -1.916
N -0.791 1.679 0.888
C -1.022 3.856 1.928
C -0.662 -0.266 -0.525
H -2.294 -0.569 -1.875
C -0.040 -1.474 -0.846
H -2.026 3.612 2.268
C -1.875 0.223 -1.262
C 1.517 -1.207 0.962
H -0.110 2.120 2.796
H 0.846 2.860 1.518
H -1.234 2.138 0.109
H -0.516 -2.221 -4.049
C 2.626 -1.686 1.730
H 1.333 0.586 2.112
H 1.492 -2.899 -0.365
H -1.098 4.358 0.963
H 1.043 -1.808 -3.291
O -0.115 -3.563 -1.911
C 1.040 -1.956 -0.111
H -2.636 0.555 -0.554
C -0.152 0.492 0.549
N -0.561 -2.202 -1.969
H -0.287 -0.628 -3.299
C 3.562 -2.087 2.380
C -0.042 -1.686 -3.231
H -0.919 -4.036 -1.686
H 4.385 -2.442 2.949
C 0.934 0.020 1.285
C -0.177 2.603 1.820
H -0.579 4.557 2.633
SMILES: C#Cc1cc(NCC)c(C)c(N(C)O)c1

36
C16H13N5O2
H 0.503 -2.860 1.654
C 0.511 -1.869 2.083
H -3.193 4.248 -1.338
N 1.050 3.047 -1.503
C -2.684 3.435 -0.883
C -0.152 -0.798 1.436
C 1.172 -0.418 3.896
C 1.426 -0.395 -1.807
C 0.525 0.634 3.301
H -0.816 2.530 1.959
C -0.806 -0.946 0.164
C 1.489 1.063 -1.554
C -1.062 -2.378 -1.858
C 0.088 -2.057 -2.800
H 0.524 1.611 3.764
H 0.041 -2.735 -0.166
O 0.450 -0.675 -2.682
H 0.590 3.931 -1.651
C 1.157 -1.685 3.281
H 1.653 -2.519 3.755
C -1.465 0.135 -0.379
H -0.217 -2.196 -3.835
C -1.477 1.393 0.275
H -1.936 -1.785 -2.118
N 2.307 1.618 -0.629
N 0.679 1.949 -2.122
O 2.135 -1.198 -1.263
C -0.153 0.472 2.069
H -1.941 0.070 -1.344
N 2.010 2.888 -0.606
N -0.758 -2.194 -0.454
H 1.688 -0.281 4.835
C -2.139 2.498 -0.349
H 0.957 -2.676 -2.587
H -1.334 -3.424 -2.015
C -0.823 1.565 1.472
SMILES: C#Cc1cc(NCCOC(=O)c2nn[nH]n2)c2ccccc2c1

14
C5H5N3S
S -1.017 -0.702 -1.586
C 0.669 0.407 -0.234
H 1.731 1.610 0.982
N 0.328 0.246 -1.496
C -2.218 -1.666 0.693
H -3.910 -2.898 1.569
N 2.392 1.942 -0.885
N 1.800 1.126 0.104
H -0.012 -0.197 1.803
C -0.161 -0.229 0.736
C -3.120 -2.322 1.154
C -1.175 -0.903 0.112
H 1.669 2.230 -1.538
H 3.024 1.356 -1.414
SMILES: C#Cc1cc(NN)ns1

27
C11H9N5O2
C -1.839 -2.499 3.170
H 5.399 2.524 -1.713
C -0.091 -0.691 0.662
H -5.777 0.175 0.205
C -3.798 -0.445 0.774
N -4.380 1.014 -1.042
H 2.595 -0.979 -1.382
C -2.156 0.529 -0.671
H -2.031 -3.132 4.001
C -1.359 -0.929 1.109
N -3.128 1.164 -1.380
N 1.357 0.488 -0.889
H 4.384 -0.358 0.054
C 0.087 0.173 -0.464
C -2.453 -0.301 0.431
O 3.706 1.181 -2.479
N 2.407 -0.391 -0.577
H 3.394 0.973 0.641
H 0.769 -1.136 1.134
C 3.598 0.346 -0.224
C -4.717 0.231 0.009
C -1.605 -1.782 2.228
H -4.095 -1.065 1.608
N -0.892 0.751 -1.114
C 4.120 1.212 -1.349
O 5.113 2.015 -0.943
H 1.391 0.932 -1.798
SMILES: C#Cc1cc(NNCC(=O)O)nc2nnccc12

27
C11H12N2O2
N 1.924 0.935 -2.807
H -0.944 -2.426 1.528
C 1.869 -2.624 1.875
H -2.230 0.398 3.328
C -0.702 0.978 -0.197
H 2.291 -3.367 2.505
H -1.402 1.632 2.372
C 1.157 0.567 -1.707
H -1.958 -1.893 2.866
C -1.637 -1.658 1.852
C -0.544 2.353 -2.212
H 3.564 0.155 -3.308
O -0.095 2.703 -3.289
H -1.591 1.553 0.020
N -0.991 -0.350 1.853
C -1.906 0.669 2.325
H 1.377 1.378 -3.535
H -2.517 -1.670 1.195
C 1.559 -0.467 -0.862
H -1.452 2.837 -1.810
C 1.386 -1.775 1.165
C -0.309 -0.042 0.657
O 2.654 -0.149 -3.351
H -2.804 0.768 1.698
C 0.859 -0.761 0.306
H 2.439 -1.040 -1.104
C 0.004 1.296 -1.365
SMILES: C#Cc1cc(NO)c(C=O)cc1N(C)C

22
C9H8N2O2S
C -2.769 -0.941 -0.999
H -3.938 1.760 -1.127
H 2.101 -1.797 4.339
O -4.046 0.833 -0.907
C 1.940 0.967 0.689
C 0.467 -0.899 0.193
O -1.717 -1.727 -1.316
C 0.160 -0.342 -1.036
N -0.657 -1.030 -1.972
C 1.885 -1.348 3.401
S 3.058 1.867 1.702
N -2.819 0.284 -1.325
H 2.069 2.447 -0.858
C 0.740 0.869 -1.410
C 1.347 -0.249 1.066
C 1.634 -0.848 2.330
H -1.107 -0.356 -2.585
H 0.495 1.314 -2.366
H 0.027 -1.839 0.489
H 3.053 1.005 2.725
C 1.625 1.507 -0.559
H -3.549 -1.478 -0.475
SMILES: C#Cc1cc(NO/C=N/O)ccc1S